Bonds broken and formed (computed, isolated molecules, 298.15 K, bond dissociation enthalpies in kcal/mol, machine-learned potential, ±0.5 kcal/mol):

NCCCCC(F)(F)F + hydrogen fluoride (F) → NCCCCF + fluoroform (FC(F)F): ΔH 18.3 kcal/mol
  broken: C-C in NCCCCC(F)(F)F 101.9, F-H in hydrogen fluoride (F) 136.3
  formed: C-F in NCCCCF 113.3, C-H in fluoroform (FC(F)F) 106.6

C=Cc1ncc(N(C)C)cn1 + bromine (BrBr) → C=CBr + CN(C)c1cnc(Br)nc1: ΔH 3.1 kcal/mol
  broken: C-C in C=Cc1ncc(N(C)C)cn1 115.7, Br-Br in bromine (BrBr) 46.0
  formed: C-Br in C=CBr 79.8, C-Br in CN(C)c1cnc(Br)nc1 78.8